**Tautomeric equilibria (computed, isolated molecules, 298.15 K, from a machine-learned potential, ±0.5 kcal/mol)**

tautomer A: tautomer B; ΔH (A to B) (kcal/mol); ΔG (A to B) (kcal/mol)
- CC(=O)NC(C)CCCO: C=C(O)NC(C)CCCO; 28.4; 27.9
- CC(=O)NC(C)CCCO: CC(O)=NC(C)CCCO; 14.6; 14.3